Vibrations of CS[C@@](C)(O)CO[C@@H]1CCCN(Cc2ccccc2)C1, C16H25NO2S, calculated (isolated molecules, harmonic)

Harmonic vibrations (cm^-1): 28, 36, 46, 56, 74, 78, 100, 148, 161, 191, 206, 230, 233, 236, 251, 265, 296, 330, 348, 363, 370, 385, 404, 412, 429, 442, 483, 520, 540, 588, 614, 628, 632, 709, 716, 742, 762, 803, 825, 829, 862, 868, 876, 887, 903, 933, 941, 957, 974, 984, 990, 994, 999, 1012, 1016, 1019, 1032, 1051, 1061, 1088, 1109, 1123, 1142, 1142, 1153, 1167, 1173, 1188, 1204, 1224, 1232, 1236, 1242, 1281, 1293, 1312, 1325, 1343, 1350, 1354, 1364, 1369, 1376, 1390, 1394, 1402, 1410, 1417, 1434, 1462, 1479, 1481, 1486, 1488, 1488, 1492, 1494, 1498, 1500, 1510, 1516, 1537, 1634, 1656, 2908, 2933, 2948, 2995, 3020, 3037, 3039, 3039, 3055, 3066, 3068, 3080, 3098, 3100, 3109, 3114, 3126, 3138, 3146, 3167, 3179, 3187, 3196, 3205, 3417
Zero-point energy: 10.674 eV
Entropy at 298.15 K (vibrations below 60 cm^-1 counted as 60): 602.6 J/(mol K)
Rotational constants (GHz): 0.454, 0.214, 0.174